**Heats of reaction (calculated, isolated molecules, 298.15 K, machine-learned potential, ±2 kJ/mol)**

reaction: type; reaction enthalpy (kJ/mol); ΔG (kJ/mol)
C[SiH2]CC(C)=O + chlorine (ClCl) -> C[SiH2]C(Cl)C(C)=O + hydrogen chloride (Cl): chlorination of a saturated carbon; -106.4; -103.6